Calculated isomers of C10H14O (isolated molecules, 298.15 K, ±0.9 kJ/mol):

isomer: enthalpy above the lowest of these (kJ/mol)
C=C(C)/C=C(/C(C)=O)C1CC1: 0
C=C(C)/C=C(\C(C)=O)C1CC1: 5